**Isomers of C15H28N2O4S (calculated, isolated molecules, 298.15 K, ±0.3 kcal/mol)**

isomer: enthalpy above the lowest of these (kcal/mol)
- CN[C@]1(C(=O)OC)CC[C@H](C[C@H]2CCCC[C@@H]2S(C)(=O)=O)N1: 1.1
- CN[C@]1(C(=O)OC)CC[C@@H](C[C@H]2CCCC[C@H]2S(C)(=O)=O)N1: 0.0
- CN[C@]1(C(=O)OC)CC[C@H](C[C@H]2CCCC[C@H]2S(C)(=O)=O)N1: 2.0
- CN[C@]1(C(=O)OC)CC[C@H](C[C@@H]2CCCC[C@H]2S(C)(=O)=O)N1: 3.0